**Conformers (computed, gas phase, atoms numbered as in the SMILES, hydrogens last, from a machine-learned potential, ±0.1 kcal/mol)**

Clc1[nH]ccc1Cc1ccccc1CCCc1ccccc1:

conformer: shape | relative energy (kcal/mol)
- 1: C5-C6-C7-C8 47°; C6-C7-C8-C9 -105°; C12-C13-C14-C15 -94°; C13-C14-C15-C16 -179°; C14-C15-C16-C17 178° | 0.00
- 2: C5-C6-C7-C8 48°; C6-C7-C8-C9 -103°; C12-C13-C14-C15 -99°; C13-C14-C15-C16 64°; C14-C15-C16-C17 62° | 0.34
- 3: C5-C6-C7-C8 25°; C6-C7-C8-C9 -86°; C12-C13-C14-C15 109°; C13-C14-C15-C16 -57°; C14-C15-C16-C17 -62° | 0.35
- 4: C5-C6-C7-C8 -50°; C6-C7-C8-C9 103°; C12-C13-C14-C15 96°; C13-C14-C15-C16 -64°; C14-C15-C16-C17 180° | 0.54
- 5: C5-C6-C7-C8 -13°; C6-C7-C8-C9 -94°; C12-C13-C14-C15 -99°; C13-C14-C15-C16 61°; C14-C15-C16-C17 62° | 1.30

CC(=O)NCO:

- 1: C1-C2-N4-C5 -174°; C2-N4-C5-O6 64°; N4-C5-O6-H13 -68°; hydrogen bond O6-H···O3 2.29 Å | 0.00
- 2: C1-C2-N4-C5 175°; C2-N4-C5-O6 -64°; N4-C5-O6-H13 68° | 0.18
- 3: C1-C2-N4-C5 11°; C2-N4-C5-O6 70°; N4-C5-O6-H13 61° | 3.76
- 4: C1-C2-N4-C5 -16°; C2-N4-C5-O6 -75°; N4-C5-O6-H13 -175° | 5.05
- 5: C1-C2-N4-C5 179°; C2-N4-C5-O6 -179°; N4-C5-O6-H13 -180° | 5.53